# Conformers of C/C(=C/c1ccc(Cl)cc1)CCO, computed (isolated molecules, atoms numbered as in the SMILES, hydrogens last, ±0.1 kcal/mol)

conformer: shape | ΔE (kcal/mol)
1: C2-C3-C4-C5 -139°; C1-C2-C11-C12 72°; C2-C11-C12-O13 60°; C11-C12-O13-H26 -56° | 0.00
2: C2-C3-C4-C5 -136°; C1-C2-C11-C12 65°; C2-C11-C12-O13 63°; C11-C12-O13-H26 -179° | 0.91
3: C2-C3-C4-C5 53°; C1-C2-C11-C12 -74°; C2-C11-C12-O13 -63°; C11-C12-O13-H26 46° | 1.38
4: C2-C3-C4-C5 129°; C1-C2-C11-C12 109°; C2-C11-C12-O13 -55°; C11-C12-O13-H26 68° | 2.33
5: C2-C3-C4-C5 -148°; C1-C2-C11-C12 88°; C2-C11-C12-O13 -61°; C11-C12-O13-H26 80° | 2.74